Acidities of Cn1nnc(CO)n1, computed (isolated molecules, 298.15 K, machine-learned potential, ±0.02 eV)

ion formed: atom, deprotonation enthalpy (eV)
Cn1nnc(C[O-])n1: O, 16.087